Bond dissociation enthalpy by substituent, calculated (isolated molecules, 298.15 K, ±0.4 kcal/mol)

substituent,molecule,product,bond dissociation enthalpy (kcal/mol)
chloro,CC(C)CCl,C[CH]C + [CH2]Cl,87.5
nitro,CC(C)C[N+](=O)[O-],C[CH]C + [CH2][N+](=O)[O-],89.8
methylsulfonyl,CC(C)CS(C)(=O)=O,C[CH]C + [CH2]S(C)(=O)=O,90.7
methyl,CCC(C)C,[CH2]C + C[CH]C,86.7
hydroxymethyl,CC(C)CCO,C[CH]C + [CH2]CO,87.3
methoxy,COCC(C)C,[CH2]OC + C[CH]C,85.3
formyl,CC(C)CC=O,C[CH]C + [CH2]C=O,81.2
cyano,CC(C)CC#N,C[CH]C + [CH2]C#N,82.6
benzyl,CC(C)CCc1ccccc1,C[CH]C + [CH2]Cc1ccccc1,88.0
H,CC(C)C,[CH3] + C[CH]C,88.2
acetyl,CC(=O)CC(C)C,[CH2]C(C)=O + C[CH]C,82.5
ethynyl,C#CCC(C)C,C#C[CH2] + C[CH]C,77.6
phenyl,CC(C)Cc1ccccc1,C[CH]C + [CH2]c1ccccc1,76.2
acetamido,CC(=O)NCC(C)C,[CH2]NC(C)=O + C[CH]C,82.2
hydroxy,CC(C)CO,C[CH]C + [CH2]O,85.0
isopropyl,CC(C)CC(C)C,C[CH]C + [CH2]C(C)C,87.1
dimethylamino,CC(C)CN(C)C,C[CH]C + [CH2]N(C)C,79.5
methylthio,CSCC(C)C,[CH2]SC + C[CH]C,80.3
fluoro,CC(C)CF,C[CH]C + [CH2]F,90.4
carboxy,CC(C)CC(=O)O,C[CH]C + [CH2]C(=O)O,84.7